## Computed bond lengths and angles (isolated molecules, atoms numbered as in the SMILES, hydrogens last)

### C=CC/C=C\CO[C@H](N)C=C

bond,length (Å)
C1=C2,1.332
C2-C3,1.506
C3-C4,1.498
C4=C5,1.335
C5-C6,1.491
C6-O7,1.422
O7-C8,1.422
C8-N9,1.433
C8-C10,1.506
C10=C11,1.331

angle,value (degrees)
C1-C2-C3,125.3
C2-C3-C4,113.5
C3-C4-C5,127.3
C4-C5-C6,126.2
C5-C6-O7,107.5
C6-O7-C8,112.9
O7-C8-N9,110.6
O7-C8-C10,112.3
N9-C8-C10,108.6
C8-C10-C11,124.1

### CC(=O)CCC(=O)O/N=C/S(C)(=O)=O

bond,length (Å)
C1-C2,1.503
C2=O3,1.211
C2-C4,1.516
C4-C5,1.514
C5-C6,1.504
C6=O7,1.191
C6-O8,1.379
O8-N9,1.401
N9=C10,1.267
C10-S11,1.771
S11-C12,1.758
S11=O13,1.431
S11=O14,1.430

angle,value (degrees)
C1-C2-O3,122.4
C1-C2-C4,116.5
O3-C2-C4,121.1
C2-C4-C5,111.8
C4-C5-C6,110.6
C5-C6-O7,126.8
C5-C6-O8,108.7
O7-C6-O8,124.5
C6-O8-N9,112.0
O8-N9-C10,109.7
N9-C10-S11,118.0
C10-S11-C12,104.0
C10-S11-O13,106.3
C10-S11-O14,106.3